**Computed geometry and vibrations of CC(=O)NN1C[C@H](Br)CC1=O, C6H9BrN2O2 (isolated molecules, Å, at the energy minimum)**

20
CC(=O)NN1C[C@H](Br)CC1=O C6H9BrN2O2
C 1.67 -1.63 -0.95
C -1.59 1.02 0.20
H -0.21 -2.41 -0.13
H -3.57 1.77 0.35
C -2.66 1.77 0.94
H -0.39 -1.20 -1.43
O -1.34 1.20 -0.98
C 1.31 0.44 0.22
H -2.87 1.35 1.92
H 3.26 -0.16 -0.51
O 1.43 1.51 0.77
N -0.93 0.07 0.94
H 1.82 -2.06 -1.93
Br 2.59 -2.83 0.28
C 2.22 -0.21 -0.80
H -0.92 0.16 1.94
H -2.34 2.80 1.06
N 0.25 -0.43 0.42
C 0.20 -1.50 -0.57
H 2.08 0.34 -1.73

Harmonic vibrations (cm^-1): 33, 53, 68, 93, 98, 126, 290, 298, 329, 342, 389, 497, 511, 542, 590, 600, 623, 704, 758, 826, 913, 951, 956, 1017, 1028, 1057, 1072, 1105, 1174, 1205, 1248, 1253, 1272, 1300, 1320, 1346, 1405, 1428, 1456, 1480, 1494, 1512, 1522, 1775, 1814, 3035, 3057, 3062, 3131, 3145, 3157, 3158, 3160, 3613
Zero-point energy: 97.8 kcal/mol
Entropy at 298.15 K (vibrations below 60 cm^-1 counted as 60): 452.1 J/(mol K)
Rotational constants (GHz): 2.067, 0.388, 0.372